# Geometry (calculated, isolated molecules, Å, at the energy minimum)

23
C7H12NPS2
H -1.423 -3.541 -0.052
H 0.367 -2.390 -2.503
H 1.247 2.876 0.187
S -1.031 3.298 1.908
H -0.349 -0.789 -2.807
H -1.311 1.284 0.620
C -0.470 1.820 1.050
H 0.858 1.397 2.758
H 0.341 -3.647 -0.225
H 2.443 0.975 0.984
P -0.502 -1.347 -0.458
H -0.373 -3.037 1.281
N 0.032 1.734 -2.487
H -0.067 -0.030 2.239
H -1.398 -2.190 -2.525
C -0.453 -1.718 -2.251
C 1.409 0.753 0.729
S 1.523 -0.831 -0.129
C 0.343 1.837 -1.377
C 0.692 1.953 0.027
H -1.813 3.768 0.929
C 0.411 0.887 1.905
C -0.476 -3.062 0.198

Structure: CP(C)S[C@@H]1C[C@@H](S)[C@@H]1C#N

23
C7H12NPS2
P 1.205 1.568 0.359
H 1.639 2.398 2.580
H -0.140 -3.007 -1.956
H 2.261 3.728 0.161
H -0.064 2.666 2.153
H 1.320 -1.878 -0.363
S -1.433 -4.084 -0.347
H 0.495 1.043 2.613
H -1.960 -3.451 0.710
H 1.521 3.242 -1.371
C -1.541 -1.409 -1.480
H -2.340 -1.252 -0.755
H -1.942 -1.365 -2.488
C 0.252 -1.694 -0.279
S -0.705 1.068 -0.396
C 1.378 3.275 -0.293
C -0.323 -0.527 -1.142
C -0.692 -2.634 -1.094
H 0.508 3.889 -0.065
C 0.765 1.961 2.095
C -0.110 -1.604 1.127
N -0.416 -1.540 2.241
H 0.321 -0.392 -2.008

Structure: CP(C)S[C@@H]1C[C@H](S)[C@@H]1C#N

23
C7H12NPS2
C 0.742 0.895 1.009
S 0.919 -0.899 1.105
C -0.641 1.569 1.100
H 0.283 3.484 0.576
N 3.352 2.602 -0.782
C 2.299 2.156 -0.607
P -0.419 -1.519 -0.403
H 1.420 -2.398 -1.715
C -0.145 2.615 0.080
H -1.056 -3.271 1.199
S -1.260 3.258 -1.170
H 0.635 1.006 -1.169
H 1.420 1.283 1.769
H -1.414 0.941 0.657
C 0.596 -2.844 -1.163
H -2.230 -3.090 -0.124
H -2.198 -1.913 1.196
C -1.581 -2.554 0.569
H -1.695 2.061 -1.585
H -0.032 -3.399 -1.860
C 0.975 1.625 -0.338
H -0.964 1.925 2.074
H 0.994 -3.532 -0.418

Structure: CP(C)S[C@@H]1C[C@H](S)[C@H]1C#N

33
C13H19N
H 1.088 3.969 -1.117
C 1.582 2.477 0.198
H -0.848 0.393 1.532
H -4.125 -2.988 -2.167
H 1.459 -2.042 -0.171
H 0.341 4.096 0.317
C -0.287 0.819 0.694
H 0.503 2.304 2.011
N 0.642 3.433 -0.385
C 0.895 1.615 1.253
H -3.632 -3.026 0.260
H -2.641 -1.723 -3.695
C -2.434 -1.748 -2.634
C -1.041 -1.078 -0.764
H -1.686 -1.821 1.148
H -0.960 1.486 0.157
H 3.009 -1.130 1.567
H 2.756 1.243 2.290
H 0.625 -1.721 1.340
C 1.137 -1.243 0.499
H 1.962 1.856 -0.614
C -1.332 -1.066 -2.127
C -2.989 -2.478 -0.415
H 2.908 -0.065 0.182
H -0.689 -0.512 -2.799
H 2.453 2.955 0.664
H 0.668 0.109 -1.088
C -1.887 -1.795 0.085
C 2.337 -0.462 1.025
C -3.267 -2.457 -1.778
C 0.150 -0.325 -0.227
C 1.891 0.677 1.938
H 1.413 0.247 2.823

Structure: NC[C@@H]1CCC[C@@H](c2ccccc2)C1

33
C13H19N
H 0.828 1.109 -3.395
H 0.356 -0.539 2.606
H 3.489 0.572 -2.309
C -3.836 0.719 1.290
C 0.407 0.182 -0.776
C -0.107 0.277 0.664
H -4.504 1.493 1.641
C 2.694 -0.397 0.051
H 0.550 -1.676 1.284
H -2.084 1.940 1.490
H -5.399 -0.724 0.991
H -0.181 0.851 -1.409
C 2.200 -0.312 1.491
N 1.819 1.287 -3.302
H 2.770 -0.991 2.127
H 0.048 1.308 1.001
C -2.470 0.970 1.204
H 3.754 -0.143 -0.003
C 2.412 0.396 -2.312
C 1.893 0.510 -0.878
H 2.372 0.699 1.871
C -1.585 -0.008 0.754
C -2.104 -1.252 0.388
H 0.244 -0.835 -1.150
H 2.267 -0.631 -2.658
H -3.849 -2.479 0.186
C -3.467 -1.509 0.473
H -1.440 -2.029 0.033
C 0.713 -0.635 1.579
H 2.038 1.548 -0.550
H 1.914 2.251 -3.007
C -4.339 -0.524 0.925
H 2.598 -1.431 -0.301

Structure: NC[C@@H]1CCC[C@H](c2ccccc2)C1

21
C6H14O
C -3.186 -0.391 -0.862
H 3.071 0.406 -0.171
H -0.103 1.595 1.494
H 1.518 1.694 2.194
H -1.514 -1.551 -1.574
C -1.732 -0.530 -1.236
H -3.822 -0.633 -1.712
H -1.473 0.150 -2.057
H 2.898 -1.274 0.342
H -3.402 0.628 -0.545
H 3.286 -0.024 1.523
H 0.886 -0.665 1.678
H 0.722 0.307 -1.192
H -3.429 -1.065 -0.043
C 2.704 -0.241 0.628
C 0.955 1.439 1.296
O -0.947 -0.227 -0.103
H 1.258 2.127 0.503
C 1.222 -0.000 0.878
H 0.655 -1.387 -0.675
C 0.432 -0.358 -0.365

Structure: CCOCC(C)C